## Conformers, computed (isolated molecules, atoms numbered as in the SMILES, hydrogens last, machine-learned potential, ±0.004 eV)

### FC(F)(F)Oc1cc2c(S[C@H]3CC[C@@H]4COC[C@H]43)cccc2cn1

{"conformer": "1", "shape": "F1-C2-O5-C6 -66°; C2-O5-C6-C7 -172°; C8-C9-S10-C11 175°; C9-S10-C11-C12 171°", "delta_e_ev": 0.000}
{"conformer": "2", "shape": "F1-C2-O5-C6 -67°; C2-O5-C6-C7 -169°; C8-C9-S10-C11 178°; C9-S10-C11-C12 170°", "delta_e_ev": 0.000}
{"conformer": "3", "shape": "F1-C2-O5-C6 178°; C2-O5-C6-C7 -175°; C8-C9-S10-C11 -69°; C9-S10-C11-C12 164°", "delta_e_ev": 0.017}
{"conformer": "4", "shape": "F1-C2-O5-C6 -177°; C2-O5-C6-C7 175°; C8-C9-S10-C11 -68°; C9-S10-C11-C12 166°", "delta_e_ev": 0.018}
{"conformer": "5", "shape": "F1-C2-O5-C6 176°; C2-O5-C6-C7 6°; C8-C9-S10-C11 -69°; C9-S10-C11-C12 163°", "delta_e_ev": 0.034}

### FC(F)(F)Oc1cc2c(S[C@H]3CC[C@@H]4COC[C@@H]43)cccc2cn1

{"conformer": "1", "shape": "F1-C2-O5-C6 176°; C2-O5-C6-C7 -173°; C8-C9-S10-C11 -74°; C9-S10-C11-C12 179°", "delta_e_ev": 0.000}
{"conformer": "2", "shape": "F1-C2-O5-C6 55°; C2-O5-C6-C7 -170°; C8-C9-S10-C11 -95°; C9-S10-C11-C12 -69°", "delta_e_ev": 0.018}
{"conformer": "3", "shape": "F1-C2-O5-C6 -64°; C2-O5-C6-C7 -176°; C8-C9-S10-C11 -173°; C9-S10-C11-C12 74°", "delta_e_ev": 0.031}
{"conformer": "4", "shape": "F1-C2-O5-C6 -59°; C2-O5-C6-C7 175°; C8-C9-S10-C11 101°; C9-S10-C11-C12 -175°", "delta_e_ev": 0.035}
{"conformer": "5", "shape": "F1-C2-O5-C6 -63°; C2-O5-C6-C7 4°; C8-C9-S10-C11 -93°; C9-S10-C11-C12 68°", "delta_e_ev": 0.041}

### N#C[C@H]1[C@@H](F)c2conc2[C@H](F)[C@]1(O)S(N)(=O)=O

{"conformer": "1", "shape": "C11-C13-O14-H23 -169°; C11-C13-S15-N16 155°; C13-S15-N16-H24 -124°", "delta_e_ev": 0.000}
{"conformer": "2", "shape": "C11-C13-O14-H23 -167°; C11-C13-S15-N16 -89°; C13-S15-N16-H24 -115°; hydrogen bond O14-H···O18 2.26 Å", "delta_e_ev": 0.047}
{"conformer": "3", "shape": "C11-C13-O14-H23 -68°; C11-C13-S15-N16 78°; C13-S15-N16-H24 -100°", "delta_e_ev": 0.057}
{"conformer": "4", "shape": "C11-C13-O14-H23 -168°; C11-C13-S15-N16 33°; C13-S15-N16-H24 119°", "delta_e_ev": 0.071}
{"conformer": "5", "shape": "C11-C13-O14-H23 -79°; C11-C13-S15-N16 -32°; C13-S15-N16-H24 -141°; hydrogen bond O14-H···O17 2.11 Å", "delta_e_ev": 0.108}

### N#C[C@H]1[C@@H](F)c2conc2[C@H](F)[C@@]1(O)S(N)(=O)=O

{"conformer": "1", "shape": "C11-C13-O14-H23 77°; C11-C13-S15-N16 161°; C13-S15-N16-H24 63°; hydrogen bond O14-H···O17 2.09 Å", "delta_e_ev": 0.000}
{"conformer": "2", "shape": "C11-C13-O14-H23 64°; C11-C13-S15-N16 36°; C13-S15-N16-H24 -118°", "delta_e_ev": 0.018}
{"conformer": "3", "shape": "C11-C13-O14-H23 60°; C11-C13-S15-N16 -81°; C13-S15-N16-H24 108°", "delta_e_ev": 0.033}
{"conformer": "4", "shape": "C11-C13-O14-H23 -30°; C11-C13-S15-N16 -162°; C13-S15-N16-H24 -70°", "delta_e_ev": 0.144}